# Geometry (computed, gas phase, Å, at the energy minimum)

39
C12H22NO2PS
H 1.1889 -2.0198 3.4391
H -1.9285 2.5105 -4.5447
C -0.6397 0.3007 -1.0110
H 3.6466 -1.9275 3.6395
H 1.0663 2.1719 1.3860
C -1.9921 0.9945 -1.0490
C -3.4788 3.2003 -1.9416
H 0.7515 2.6652 -0.2914
C 3.6222 -2.8990 3.1461
H 3.3573 -3.6560 3.8850
C 1.9757 -0.8813 1.1255
C 0.3851 2.0675 0.5425
C 1.7123 -0.0190 -0.0838
H -2.2369 1.3863 -0.0609
H -1.1383 1.0436 -3.9597
O -0.3640 -0.5125 -1.8704
C 0.3112 0.5995 0.1476
H 2.1563 -0.2419 2.0014
C -1.9673 1.7286 -3.7871
H 1.6941 -0.6387 -0.9782
H 0.4793 -2.2478 0.4778
S -0.5175 -0.3569 1.5441
H -2.7247 -0.4511 -2.2471
H -3.5774 3.6579 -0.9579
H -0.5822 2.4663 0.8435
C 0.7072 -1.6612 1.3706
H -3.2917 -0.5236 -0.7333
P -1.7914 2.5136 -2.1396
H -3.6301 3.9768 -2.6909
H 4.6164 -3.1189 2.7631
H -2.9111 1.1919 -3.8790
H 2.6304 -3.8391 1.4910
C 2.6127 -2.8859 2.0211
O 2.9706 -1.8772 1.0415
H 0.5740 -3.4675 2.6211
H -4.2297 2.4203 -2.0602
H 2.4472 0.7743 -0.2106
N -3.0706 0.1204 -1.4843
C 1.1671 -2.5653 2.4941
SMILES: C[C@H]1C[C@H]2S[C@](C)(C(=O)[C@H](N)P(C)C)C[C@@H]2O1

39
C12H22NO2PS
H -0.3122 -3.9398 -0.0348
S -0.9206 1.1011 2.6711
C 0.8181 -0.7179 -2.4595
H 0.8118 -2.8664 0.8212
O 1.1735 -0.1962 1.0452
H 0.0346 -1.5229 2.7121
C -1.8136 -0.4540 2.3636
H 2.8691 -0.1138 -0.3624
C 0.7414 0.7831 0.4798
H 1.9259 2.7768 -3.4195
C -0.1042 -3.4477 0.9139
P 0.5882 1.0932 -2.2971
H -0.4908 3.1892 -0.3653
H 1.5383 1.4243 -4.4818
C -0.5832 1.4457 0.9122
H -1.6391 0.7012 -0.8686
N 2.8905 0.8225 -0.7511
H -1.4572 3.3977 1.0995
H -2.6310 1.5270 0.3319
C -1.0217 -1.7495 2.5951
C -1.2392 -2.5347 1.3025
H 0.3047 3.4144 1.2035
H -1.3725 -2.2944 3.4701
H -2.7146 -0.4179 2.9720
H -2.1796 -3.0993 1.3636
C -1.8041 0.8272 0.2012
C 1.5405 1.3595 -0.6927
C 1.8561 1.6906 -3.4739
H 0.2368 -1.2329 -1.6937
O -1.3808 -1.5316 0.2976
H 3.4945 1.3556 -0.1385
H 1.8694 -0.9950 -2.3775
H 2.8278 1.2511 -3.2581
H -3.2244 -0.7182 0.7166
C -0.5466 2.9574 0.6985
H 1.5893 2.4445 -0.5901
C -2.1615 -0.4889 0.8539
H 0.4471 -1.0275 -3.4363
H 0.0394 -4.2135 1.6758
SMILES: C[C@H]1C[C@H]2S[C@@](C)(C(=O)[C@@H](N)P(C)C)C[C@H]2O1

39
C12H22NO2PS
H -1.6408 1.7782 3.4584
C -0.5105 -1.8539 1.6026
N 1.0524 0.7959 -3.1872
H 3.2593 2.1041 -2.0154
H -2.5217 -1.1018 1.9586
H -1.9782 -1.8657 -2.8930
H -0.3052 -2.4305 -2.8974
H 0.8914 3.0460 -1.5042
H -2.8384 -0.5544 -0.5712
S 0.2885 -2.3028 0.0216
H -1.8481 0.0788 3.9041
H 1.5047 -0.8238 -1.9390
C -2.1796 -1.3229 -0.1697
H 3.9191 0.5788 -1.3746
H -0.8051 -2.7783 2.0936
H 0.3351 1.5089 -3.2343
O -1.3114 0.7102 -1.9201
C -1.7156 -0.9855 1.2256
C -0.9395 -1.4710 -1.0464
H 0.3035 -1.3012 3.5438
O -1.2063 0.3380 1.2552
P 1.7288 1.0055 -0.3958
C 3.3493 1.4747 -1.1288
C -0.3396 0.4356 2.3915
H 1.3612 3.3146 0.1833
H -0.1667 2.4986 -0.1853
H 1.9512 1.2328 -3.3323
C -1.1166 0.8399 3.6304
C 0.9792 0.1329 -1.8971
H -1.5240 -3.3257 -1.9792
C 0.8688 2.6216 -0.4997
H 1.3627 -0.9096 2.1817
C -0.4854 -0.1173 -1.5998
H 3.9100 2.0302 -0.3772
C -1.2024 -2.3323 -2.2858
H -0.4360 0.9693 4.4721
H 0.3910 1.2026 2.1415
C 0.3281 -0.9459 2.5136
H -2.7132 -2.2745 -0.1440
SMILES: C[C@H]1C[C@@H]2S[C@](C)(C(=O)[C@@H](N)P(C)C)C[C@@H]2O1

45
C15H27NOS
C 1.6283 2.8470 -0.9496
H -0.0761 -0.7870 3.9766
H 0.0485 -3.2000 2.9198
H -1.2340 0.1805 1.9572
H 2.4522 3.4511 -0.5726
H 1.4035 0.2099 0.5191
H -0.1284 4.7526 -0.1686
H 1.3867 -2.0729 0.7917
O -1.8949 -1.9948 0.5306
H -2.3840 2.6163 -1.4276
C -0.1452 0.0871 1.9989
H -1.2935 2.2273 0.5490
H -0.5572 -3.5419 0.7517
N 0.6128 2.7578 0.0871
H 0.0050 -1.5138 -3.1736
H 2.0233 1.8635 -1.1854
H 1.2258 -4.1134 -0.8031
H 0.9469 -3.7407 -2.5040
H -1.2883 -1.5231 -1.9689
C 0.2052 -1.0425 2.9548
C 0.3039 4.0848 0.5920
C -1.3087 2.5439 -1.5767
C 0.4759 -1.7145 0.2975
C 0.6763 -2.0440 -1.1987
C -0.6349 -2.4820 1.0044
H 1.2665 3.3079 -1.8795
C 0.3863 -0.1901 0.5837
H 1.0239 0.4370 -2.0206
H -0.4208 -3.9035 -1.4099
C -0.2431 -1.2599 -2.1403
H 1.6972 -1.7167 -1.4311
H -0.4007 4.0082 1.4192
C -0.0341 0.2169 -1.8742
H 1.2173 4.5488 0.9614
H -0.9418 3.5247 -1.8754
C -0.6114 2.0479 -0.2839
H -1.4968 -2.3758 2.9638
H -2.5863 -2.4892 0.9756
C -0.4674 0.5332 -0.4520
H 1.2883 -1.1888 2.9597
S -1.0004 1.3424 -2.9193
H 0.2502 1.0409 2.3484
C 0.6031 -3.5376 -1.4898
C -0.4942 -2.3369 2.5295
H -1.4848 0.1393 -0.3673
SMILES: C[C@H]1C[C@H]2SC[C@H](N(C)C)[C@@H]2[C@H]2CCC[C@@H](O)[C@H]21

45
C15H27NOS
C 0.5910 1.9474 -0.5823
H 1.5286 2.4578 -0.8070
C -2.0626 -1.6935 -1.6498
C 0.7103 0.7614 4.1304
H -1.5864 -0.1810 1.4012
H -1.1307 1.4143 -1.7903
C -0.3178 2.2389 1.9251
H -2.6816 -2.5187 -2.0143
H 1.5183 1.4691 4.3764
C 2.0703 -0.5630 2.7252
C -0.0539 1.5368 -1.9046
H 0.6868 -0.9055 -4.2588
H 1.3254 -1.4486 -1.3377
S -0.4329 3.1376 0.3588
C -0.5966 -2.0297 -1.8814
C -2.3273 -1.4235 -0.1773
H 0.3337 -1.2817 0.6883
C 0.0210 -0.4690 0.0299
H 1.7806 1.8939 1.9140
H -2.0959 -2.3217 0.3980
H -0.8958 -0.1859 -3.9537
O -0.2260 -3.1975 -1.1386
H 2.0319 -1.3476 3.4786
C -1.4729 -0.2651 0.3207
H 0.0916 2.3304 -2.6403
H -1.2393 1.6964 2.1225
H -0.4309 -2.2296 -2.9418
H -1.8408 0.6672 -0.1096
H 2.1809 -1.0347 1.7524
H -3.3830 -1.2005 -0.0175
H -0.1567 2.9640 2.7193
H 0.7459 -0.0575 4.8465
C 0.3621 -0.9355 -1.4125
H 1.9249 0.4447 0.1221
H 0.4469 0.8244 -4.4745
C 0.5816 0.2444 -2.4083
H 1.6614 0.4277 -2.4215
H -0.2430 1.2699 4.2472
C 0.8968 0.7499 0.3411
C 0.8676 1.2819 1.7854
H -0.8420 -3.8985 -1.3630
H 2.9616 0.0565 2.9151
C 0.1791 -0.0306 -3.8532
N 0.8445 0.2196 2.7865
H -2.3267 -0.8154 -2.2465
SMILES: C[C@H]1C[C@H]2SC[C@@H](N(C)C)[C@H]2[C@H]2CCC[C@H](O)[C@H]21

45
C15H27NOS
H 0.2090 3.4417 1.7745
H -1.9920 -0.3172 2.2217
C -2.8368 -2.6264 1.0058
H 3.5041 2.2015 0.7246
H -2.6396 -1.2431 -0.6133
N 1.6630 2.3953 -0.2099
H 2.0500 0.2149 -0.9698
H -0.2084 2.3738 -1.0375
H 2.8640 -2.0586 -1.5678
H -3.8686 -2.3964 1.2726
C -0.2522 0.8482 0.4374
C -0.6705 -1.6168 0.1307
H 2.2051 1.2906 1.4858
H 1.4129 3.7456 -1.7813
H 1.5203 -3.3679 0.0383
H -2.8546 -3.4868 0.3397
H 1.4224 -1.6569 -2.4871
H -2.1797 1.1373 -0.4377
H -0.3646 -0.1760 -1.4415
H -0.2159 -1.8233 1.1111
C 1.7929 -1.8701 -1.4820
C -2.4138 -0.1731 1.2215
C 2.4494 2.2306 0.9977
H -0.8995 -3.4039 -2.5339
C 1.5403 -0.6656 -0.5865
C 1.0880 -3.0985 -0.9302
H 2.3163 3.0442 1.7245
H 1.9536 -0.8682 0.4097
C 1.9894 3.6496 -0.8619
H 1.2239 -3.9629 -1.5865
C -0.4238 3.2656 0.9063
H 0.1401 0.6621 1.4460
H -3.4868 -0.0076 1.3435
S -2.0104 2.5776 1.4683
H 1.7904 4.5309 -0.2345
O -1.0630 -2.6386 -1.9793
C 0.0451 -0.3713 -0.4428
C 0.2242 2.2274 -0.0420
C -1.7598 1.0204 0.5665
H -2.3128 -2.9118 1.9208
H -0.8340 -3.7237 -0.2370
H -0.5911 4.2146 0.4022
H 3.0484 3.6552 -1.1182
C -0.3995 -2.8496 -0.7311
C -2.1756 -1.4130 0.3623
SMILES: C[C@H]1C[C@H]2SC[C@@H](N(C)C)[C@@H]2[C@H]2CCC[C@H](O)[C@@H]21